# Bonds broken and formed, calculated (gas phase, 298.15 K, bond dissociation enthalpies in kcal/mol, ±0.5 kcal/mol)

C=CCN(C)C(=O)CC(C)(C)C + O (water) → CC(C)(C)CC(=O)O + C=CCNC
Broken: C-N in C=CCN(C)C(=O)CC(C)(C)C 89.5, O-H in O (water) 118.6
Formed: C-O in CC(C)(C)CC(=O)O 108.5, N-H in C=CCNC 94.6
ΔH = 208.1 - 203.1 = 5.0 kcal/mol

C=CCN(C)C(=O)CC1CC1 + [H][H] (hydrogen) → CNC(=O)CC1CC1 + C=CC (propene)
Broken: N-C in C=CCN(C)C(=O)CC1CC1 75.3, H-H in [H][H] (hydrogen) 104.1
Formed: N-H in CNC(=O)CC1CC1 107.7, C-H in C=CC (propene) 87.4
ΔH = 179.4 - 195.1 = -15.7 kcal/mol

C=CCN(C)C(=O)CC=O + N (ammonia) → CN(CN)C(=O)CC=O + C=C (ethylene)
Broken: C-C in C=CCN(C)C(=O)CC=O 93.8, N-H in N (ammonia) 107.2
Formed: C-N in CN(CN)C(=O)CC=O 81.5, C-H in C=C (ethylene) 110.5
ΔH = 201.0 - 192.0 = 9.0 kcal/mol